# Effects of one substituent (computed, gas phase, 298.15 K, ±0.5 kcal/mol)

## Bond dissociation enthalpy

substituent: molecule, product, bond dissociation enthalpy (kcal/mol)
2-thienyl: O=COCCc1cccs1, [CH2]OC=O + [CH2]c1cccs1, 75.0
4-cyanophenyl: N#Cc1ccc(CCOC=O)cc1, [CH2]c1ccc(C#N)cc1 + [CH2]OC=O, 77.0
4-chlorophenyl: O=COCCc1ccc(Cl)cc1, [CH2]OC=O + [CH2]c1ccc(Cl)cc1, 77.6
4-methoxyphenyl: COc1ccc(CCOC=O)cc1, [CH2]c1ccc(OC)cc1 + [CH2]OC=O, 77.7
4-(trifluoromethyl)phenyl: O=COCCc1ccc(C(F)(F)F)cc1, [CH2]OC=O + [CH2]c1ccc(C(F)(F)F)cc1, 77.8
4-methylphenyl: Cc1ccc(CCOC=O)cc1, [CH2]c1ccc(C)cc1 + [CH2]OC=O, 77.9
phenyl: O=COCCc1ccccc1, [CH2]OC=O + [CH2]c1ccccc1, 78.0
4-fluorophenyl: O=COCCc1ccc(F)cc1, [CH2]OC=O + [CH2]c1ccc(F)cc1, 78.0
propynyl: CC#CCCOC=O, [CH2]C#CC + [CH2]OC=O, 78.1
4-pyridyl: O=COCCc1ccncc1, [CH2]OC=O + [CH2]c1ccncc1, 78.6
dimethylamino: CN(C)CCOC=O, [CH2]N(C)C + [CH2]OC=O, 81.3
cyano: N#CCCOC=O, [CH2]C#N + [CH2]OC=O, 81.8
amino: NCCOC=O, [CH2]N + [CH2]OC=O, 83.1
mercapto: O=COCCS, [CH2]OC=O + [CH2]S, 83.5
acetyl: CC(=O)CCOC=O, [CH2]C(C)=O + [CH2]OC=O, 84.1
acetamido: CC(=O)NCCOC=O, [CH2]NC(C)=O + [CH2]OC=O, 84.1
carboxy: O=COCCC(=O)O, [CH2]OC=O + [CH2]C(=O)O, 85.6
methoxycarbonyl: COC(=O)CCOC=O, [CH2]C(=O)OC + [CH2]OC=O, 85.8
methoxy: COCCOC=O, [CH2]OC + [CH2]OC=O, 85.8
phenoxy: O=COCCOc1ccccc1, [CH2]OC=O + [CH2]Oc1ccccc1, 87.1
cyclopropyl: O=COCCC1CC1, [CH2]OC=O + [CH2]C1CC1, 87.1
nitro: O=COCC[N+](=O)[O-], [CH2]OC=O + [CH2][N+](=O)[O-], 89.0
cyclobutyl: O=COCCC1CCC1, [CH2]OC=O + [CH2]C1CCC1, 89.1
methylsulfinyl: CS(=O)CCOC=O, [CH2]S(C)=O + [CH2]OC=O, 89.2
2-hydroxyethyl: O=COCCCCO, [CH2]OC=O + [CH2]CCO, 89.5
trifluoromethoxy: O=COCCOC(F)(F)F, [CH2]OC=O + [CH2]OC(F)(F)F, 89.6
chloromethyl: O=COCCCCl, [CH2]OC=O + [CH2]CCl, 89.6
acetoxy: CC(=O)OCCOC=O, [CH2]OC(C)=O + [CH2]OC=O, 89.7
ethyl: CCCCOC=O, [CH2]CC + [CH2]OC=O, 89.8
carboxymethyl: O=COCCCC(=O)O, [CH2]OC=O + [CH2]CC(=O)O, 90.2
allyl: C=CCCCOC=O, [CH2]CC=C + [CH2]OC=O, 90.3
H: CCOC=O, [CH3] + [CH2]OC=O, 90.5
fluoro: O=COCCF, [CH2]OC=O + [CH2]F, 90.7
fluoromethyl: O=COCCCF, [CH2]OC=O + [CH2]CF, 90.7
benzyl: O=COCCCc1ccccc1, [CH2]OC=O + [CH2]Cc1ccccc1, 90.8
methoxymethyl: COCCCOC=O, [CH2]COC + [CH2]OC=O, 91.0
trifluoromethyl: O=COCCC(F)(F)F, [CH2]OC=O + [CH2]C(F)(F)F, 91.3
difluoromethyl: O=COCCC(F)F, [CH2]OC=O + [CH2]C(F)F, 91.7
methylsulfonyl: CS(=O)(=O)CCOC=O, [CH2]S(C)(=O)=O + [CH2]OC=O, 91.7
hydroxymethyl: O=COCCCO, [CH2]OC=O + [CH2]CO, 92.7

## Proton affinity

substituent: molecule, product, proton affinity (kcal/mol)
cyano: CSN1CCC(C#N)C1, CS[NH+]1CCC(C#N)C1, 213.4
nitro: CSN1CCC([N+](=O)[O-])C1, CS[NH+]1CCC([N+](=O)[O-])C1, 216.5
trifluoromethyl: CSN1CCC(C(F)(F)F)C1, CS[NH+]1CCC(C(F)(F)F)C1, 216.7
fluoro: CSN1CCC(F)C1, CS[NH+]1CCC(F)C1, 218.3
chloro: CSN1CCC(Cl)C1, CS[NH+]1CCC(Cl)C1, 218.7
bromo: CSN1CCC(Br)C1, CS[NH+]1CCC(Br)C1, 219.1
ethynyl: C#CC1CCN(SC)C1, C#CC1CC[NH+](SC)C1, 222.0
mercapto: CSN1CCC(S)C1, CS[NH+]1CCC(S)C1, 222.1
methylsulfonyl: CSN1CCC(S(C)(=O)=O)C1, CS[NH+]1CCC(S(C)(=O)=O)C1, 222.8
H: CSN1CCCC1, CS[NH+]1CCCC1, 223.0
formyl: CSN1CCC(C=O)C1, CS[NH+]1CCC(C=O)C1, 223.3
methyl: CSN1CCC(C)C1, CS[NH+]1CCC(C)C1, 223.3
phenyl: CSN1CCC(c2ccccc2)C1, CS[NH+]1CCC(c2ccccc2)C1, 223.4
ethyl: CCC1CCN(SC)C1, CCC1CC[NH+](SC)C1, 223.9
isopropyl: CSN1CCC(C(C)C)C1, CS[NH+]1CCC(C(C)C)C1, 224.0
hydroxy: CSN1CCC(O)C1, CS[NH+]1CCC(O)C1, 224.1
tert-butyl: CSN1CCC(C(C)(C)C)C1, CS[NH+]1CCC(C(C)(C)C)C1, 224.4
vinyl: C=CC1CCN(SC)C1, C=CC1CC[NH+](SC)C1, 224.7
methylthio: CSC1CCN(SC)C1, CSC1CC[NH+](SC)C1, 224.9
cyclopropyl: CSN1CCC(C2CC2)C1, CS[NH+]1CCC(C2CC2)C1, 225.0
methoxy: COC1CCN(SC)C1, COC1CC[NH+](SC)C1, 225.5
carboxy: CSN1CCC(C(=O)O)C1, CS[NH+]1CCC(C(=O)O)C1, 226.1
methoxycarbonyl: COC(=O)C1CCN(SC)C1, COC(=O)C1CC[NH+](SC)C1, 227.8
acetyl: CSN1CCC(C(C)=O)C1, CS[NH+]1CCC(C(C)=O)C1, 227.9
dimethylamino: CSN1CCC(N(C)C)C1, CS[NH+]1CCC(N(C)C)C1, 227.9
amino: CSN1CCC(N)C1, CS[NH+]1CCC(N)C1, 228.0
acetoxy: CSN1CCC(OC(C)=O)C1, CS[NH+]1CCC(OC(C)=O)C1, 228.0
carbamoyl: CSN1CCC(C(N)=O)C1, CS[NH+]1CCC(C(N)=O)C1, 230.1
hydroxymethyl: CSN1CCC(CO)C1, CS[NH+]1CCC(CO)C1, 230.7
benzyl: CSN1CCC(Cc2ccccc2)C1, CS[NH+]1CCC(Cc2ccccc2)C1, 231.1
aminomethyl: CSN1CCC(CN)C1, CS[NH+]1CCC(CN)C1, 234.1
acetamido: CSN1CCC(NC(C)=O)C1, CS[NH+]1CCC(NC(C)=O)C1, 234.8

cyano: N#Cc1ncc([N+](=O)[O-])cn1, N#Cc1ncc([N+](=O)[O-])c[nH+]1, 186.3
nitro: O=[N+]([O-])c1cnc([N+](=O)[O-])nc1, O=[N+]([O-])c1cnc([N+](=O)[O-])[nH+]c1, 188.3
fluoro: O=[N+]([O-])c1cnc(F)nc1, O=[N+]([O-])c1cnc(F)[nH+]c1, 189.4
trifluoromethyl: O=[N+]([O-])c1cnc(C(F)(F)F)nc1, O=[N+]([O-])c1cnc(C(F)(F)F)[nH+]c1, 190.9
chloro: O=[N+]([O-])c1cnc(Cl)nc1, O=[N+]([O-])c1cnc(Cl)[nH+]c1, 194.8
bromo: O=[N+]([O-])c1cnc(Br)nc1, O=[N+]([O-])c1cnc(Br)[nH+]c1, 196.2
methylsulfonyl: CS(=O)(=O)c1ncc([N+](=O)[O-])cn1, CS(=O)(=O)c1ncc([N+](=O)[O-])c[nH+]1, 198.0
H: O=[N+]([O-])c1cncnc1, O=[N+]([O-])c1cnc[nH+]c1, 198.1
formyl: O=Cc1ncc([N+](=O)[O-])cn1, O=Cc1ncc([N+](=O)[O-])c[nH+]1, 199.9
mercapto: O=[N+]([O-])c1cnc(S)nc1, O=[N+]([O-])c1cnc(S)[nH+]c1, 200.2
carboxy: O=C(O)c1ncc([N+](=O)[O-])cn1, O=C(O)c1ncc([N+](=O)[O-])c[nH+]1, 200.6
hydroxy: O=[N+]([O-])c1cnc(O)nc1, O=[N+]([O-])c1cnc(O)[nH+]c1, 200.8
ethynyl: C#Cc1ncc([N+](=O)[O-])cn1, C#Cc1ncc([N+](=O)[O-])c[nH+]1, 201.1
methyl: Cc1ncc([N+](=O)[O-])cn1, Cc1ncc([N+](=O)[O-])c[nH+]1, 203.9
amino: Nc1ncc([N+](=O)[O-])cn1, Nc1ncc([N+](=O)[O-])c[nH+]1, 204.7
vinyl: C=Cc1ncc([N+](=O)[O-])cn1, C=Cc1ncc([N+](=O)[O-])c[nH+]1, 205.2
cyclopropyl: O=[N+]([O-])c1cnc(C2CC2)nc1, O=[N+]([O-])c1cnc(C2CC2)[nH+]c1, 205.4
ethyl: CCc1ncc([N+](=O)[O-])cn1, CCc1ncc([N+](=O)[O-])c[nH+]1, 205.5
methylthio: CSc1ncc([N+](=O)[O-])cn1, CSc1ncc([N+](=O)[O-])c[nH+]1, 205.8
acetyl: CC(=O)c1ncc([N+](=O)[O-])cn1, CC(=O)c1ncc([N+](=O)[O-])c[nH+]1, 205.9
methoxycarbonyl: COC(=O)c1ncc([N+](=O)[O-])cn1, COC(=O)c1ncc([N+](=O)[O-])c[nH+]1, 205.9
acetoxy: CC(=O)Oc1ncc([N+](=O)[O-])cn1, CC(=O)Oc1ncc([N+](=O)[O-])c[nH+]1, 205.9
methoxy: COc1ncc([N+](=O)[O-])cn1, COc1ncc([N+](=O)[O-])c[nH+]1, 206.3
isopropyl: CC(C)c1ncc([N+](=O)[O-])cn1, CC(C)c1ncc([N+](=O)[O-])c[nH+]1, 207.0
carbamoyl: NC(=O)c1ncc([N+](=O)[O-])cn1, NC(=O)c1ncc([N+](=O)[O-])c[nH+]1, 207.5
hydroxymethyl: O=[N+]([O-])c1cnc(CO)nc1, O=[N+]([O-])c1cnc(CO)[nH+]c1, 207.8
phenyl: O=[N+]([O-])c1cnc(-c2ccccc2)nc1, O=[N+]([O-])c1cnc(-c2ccccc2)[nH+]c1, 207.9
tert-butyl: CC(C)(C)c1ncc([N+](=O)[O-])cn1, CC(C)(C)c1ncc([N+](=O)[O-])c[nH+]1, 209.3
benzyl: O=[N+]([O-])c1cnc(Cc2ccccc2)nc1, O=[N+]([O-])c1cnc(Cc2ccccc2)[nH+]c1, 211.4
dimethylamino: CN(C)c1ncc([N+](=O)[O-])cn1, CN(C)c1ncc([N+](=O)[O-])c[nH+]1, 212.8
aminomethyl: NCc1ncc([N+](=O)[O-])cn1, NCc1ncc([N+](=O)[O-])c[nH+]1, 214.0
acetamido: CC(=O)Nc1ncc([N+](=O)[O-])cn1, CC(=O)Nc1ncc([N+](=O)[O-])c[nH+]1, 214.4